# Conformers (computed, isolated molecules, atoms numbered as in the SMILES, hydrogens last, ±0.1 kcal/mol)

## CO[C@@H](C)[C@H](CO)CNc1c[nH]nn1

conformer: shape, ΔE (kcal/mol)
- 1: C1-O2-C3-C4 69°; O2-C3-C5-C6 56°; C3-C5-C6-O7 -80°; C5-C6-O7-H25 52°; C3-C5-C8-N9 171°; hydrogen bond O7-H···O2 2.02 Å, 0.00
- 2: C1-O2-C3-C4 96°; O2-C3-C5-C6 87°; C3-C5-C6-O7 -53°; C5-C6-O7-H25 -58°; C3-C5-C8-N9 74°; hydrogen bond N9-H···O2 2.04 Å, 0.28
- 3: C1-O2-C3-C4 65°; O2-C3-C5-C6 159°; C3-C5-C6-O7 -59°; C5-C6-O7-H25 -43°; C3-C5-C8-N9 55°, 0.44
- 4: C1-O2-C3-C4 72°; O2-C3-C5-C6 71°; C3-C5-C6-O7 167°; C5-C6-O7-H25 51°; C3-C5-C8-N9 -171°, 0.67
- 5: C1-O2-C3-C4 160°; O2-C3-C5-C6 -60°; C3-C5-C6-O7 64°; C5-C6-O7-H25 -47°; C3-C5-C8-N9 -156°; hydrogen bond O7-H···O2 1.97 Å, 1.75

## CO[C@@]12NC[C@@H]1[C@@H](N)C[C@@H]2N(CN)C(=O)Nc1nc[nH]n1

- 1: C1-O2-C3-N4 -44°; C6-C7-N8-H30 -68°; C9-C10-N11-C12 -26°; C10-N11-C12-N13 -93°; N11-C12-N13-H37 172°; hydrogen bond N4-H···N13 2.11 Å; hydrogen bond N16-H···O2 1.85 Å, 0.00
- 2: C1-O2-C3-N4 -57°; C6-C7-N8-H30 -65°; C9-C10-N11-C12 -28°; C10-N11-C12-N13 94°; N11-C12-N13-H37 -58°; hydrogen bond N16-H···O2 2.02 Å, 2.45
- 3: C1-O2-C3-N4 -44°; C6-C7-N8-H30 -176°; C9-C10-N11-C12 119°; C10-N11-C12-N13 -63°; N11-C12-N13-H37 64°; hydrogen bond N4-H···O15 2.10 Å, 4.48
- 4: C1-O2-C3-N4 -48°; C6-C7-N8-H30 -64°; C9-C10-N11-C12 -2°; C10-N11-C12-N13 91°; N11-C12-N13-H37 -57°; hydrogen bond N16-H···O2 2.06 Å, 5.47
- 5: C1-O2-C3-N4 -53°; C6-C7-N8-H30 -65°; C9-C10-N11-C12 -27°; C10-N11-C12-N13 109°; N11-C12-N13-H37 -55°; hydrogen bond N16-H···O2 1.98 Å, 6.36